Computed deprotonation enthalpies (gas phase, 298.15 K, machine-learned potential, ±2 kJ/mol)

C#Cc1cnc(S)cn1

| ion formed | atom | deprotonation enthalpy (kJ/mol) |
| --- | --- | --- |
| C#Cc1cnc([S-])cn1 | S | 1369 |
| [C-]#Cc1cnc(S)cn1 | C | 1516 |

C#Cc1cnccn1

| ion formed | atom | deprotonation enthalpy (kJ/mol) |
| --- | --- | --- |
| [C-]#Cc1cnccn1 | C | 1520 |

CC(=O)c1cnccn1

| ion formed | atom | deprotonation enthalpy (kJ/mol) |
| --- | --- | --- |
| [CH2-]C(=O)c1cnccn1 | C | 1495 |

CCc1cnc(N)cn1

| ion formed | atom | deprotonation enthalpy (kJ/mol) |
| --- | --- | --- |
| CCc1cnc([NH-])cn1 | N | 1492 |

CCc1cnc(S)cn1

| ion formed | atom | deprotonation enthalpy (kJ/mol) |
| --- | --- | --- |
| CCc1cnc([S-])cn1 | S | 1398 |